## Calculated enthalpies of homolysis (gas phase, 298.15 K, some bonds left out, ±2 kJ/mol)

### CC(=O)NC(C)(O)C#N

| bond | radicals formed | enthalpy of homolysis (kJ/mol) |
| --- | --- | --- |
| C-C | CC(=O)N[C](O)C#N + methyl radical ([CH3]) | 321.4 |
| C-N | CC([NH])=O + C[C](O)C#N | 357.6 |
| C-O | C[C](C#N)NC(C)=O + hydroxyl radical ([OH]) | 359.4 |
| C-C | methyl radical ([CH3]) + CC(O)(C#N)N[C]=O | 381.4 |
| C-N | acetyl radical (C[C]=O) + CC([NH])(O)C#N | 409.8 |
| C-H | [CH2]C(=O)NC(C)(O)C#N + hydrogen atom ([H]) | 412.7 |
| C-H | [CH2]C(O)(C#N)NC(C)=O + hydrogen atom ([H]) | 439.7 |
| C-C | C[C](O)NC(C)=O + [C]#N | 448.5 |
| O-H | CC(=O)NC(C)([O])C#N + hydrogen atom ([H]) | 474.5 |

### CC(=O)NCC(O)(C#N)CC(=O)O

| bond | radicals formed | enthalpy of homolysis (kJ/mol) |
| --- | --- | --- |
| C-C | CC(=O)NC[C](O)C#N + [CH2]C(=O)O | 303.6 |
| C-C | [CH2]NC(C)=O + N#C[C](O)CC(=O)O | 310.6 |
| C-O | CC(=O)NC[C](C#N)CC(=O)O + hydroxyl radical ([OH]) | 373.0 |
| C-C | methyl radical ([CH3]) + N#CC(O)(CN[C]=O)CC(=O)O | 374.8 |
| C-C | [CH2]C(O)(C#N)CNC(C)=O + O=[C]O | 396.5 |
| C-H | CC(=O)N[CH]C(O)(C#N)CC(=O)O + hydrogen atom ([H]) | 405.9 |
| C-N | acetyl radical (C[C]=O) + N#CC(O)(C[NH])CC(=O)O | 409.6 |
| C-H | CC(=O)NCC(O)(C#N)[CH]C(=O)O + hydrogen atom ([H]) | 409.6 |
| C-H | [CH2]C(=O)NCC(O)(C#N)CC(=O)O + hydrogen atom ([H]) | 413.4 |
| C-N | CC([NH])=O + [CH2]C(O)(C#N)CC(=O)O | 418.0 |
| N-H | CC(=O)[N]CC(O)(C#N)CC(=O)O + hydrogen atom ([H]) | 458.3 |
| C-C | CC(=O)NC[C](O)CC(=O)O + [C]#N | 461.3 |
| C-O | CC(=O)NCC(O)(C#N)C[C]=O + hydroxyl radical ([OH]) | 461.4 |
| O-H | CC(=O)NCC(O)(C#N)CC([O])=O + hydrogen atom ([H]) | 466.1 |
| O-H | CC(=O)NCC([O])(C#N)CC(=O)O + hydrogen atom ([H]) | 470.8 |